# Bonds broken and formed, calculated (isolated molecules, 298.15 K, bond dissociation enthalpies in kJ/mol, ±2 kJ/mol)

CSc1csc(S(C)(=O)=O)n1 + C -> Cc1csc(S(C)(=O)=O)n1 + CS; broken C-S in CSc1csc(S(C)(=O)=O)n1 373.3, C-H in C 438.0; formed C-C in Cc1csc(S(C)(=O)=O)n1 451.9, S-H in CS 360.3; ΔH 811.3 - 812.2 = -0.9 kJ/mol